Computed isomers (isolated molecules, 298.15 K)

**C17H29F2NO (±0.3 kcal/mol)**

isomer,relative enthalpy (kcal/mol)
FC(F)[C@@]1(CCC[C@H]2CCC[C@@H]3COC[C@@H]23)CCCNC1,3.4
FC(F)[C@@]1(CCC[C@@H]2CCC[C@@H]3COC[C@@H]23)CCCNC1,1.4
FC(F)[C@@]1(CCC[C@H]2CCC[C@@H]3COC[C@H]23)CCCNC1,1.3
FC(F)[C@@]1(CCC[C@H]2CCC[C@H]3COC[C@@H]23)CCCNC1,0.0

**C11H15NO2 (±0.6 kcal/mol)**

isomer,relative enthalpy (kcal/mol)
COc1ccc(C/C(O)=C/CN)cc1,30.3
CCCNc1cccc(OC(C)=O)c1,6.8
COC(=O)c1ccc(C(C)(C)C)cn1,6.2
CC(=O)O[C@@H](CN)Cc1ccccc1,1.4
CC(C)c1cccc(NC(=O)CO)c1,0.0

**C7H10FNO2 (±0.5 kcal/mol)**

isomer,relative enthalpy (kcal/mol)
C=C(F)CO/C=C\NC(C)=O,5.2
C=C[C@@H](F)OC/C=C/C(N)=O,0.0

**C2H5FN2 (±0.15 kcal/mol)**

isomer,relative enthalpy (kcal/mol)
NC/N=C/F,0.5
NC/N=C\F,0.0